## Tautomers, calculated (isolated molecules, 298.15 K, ±0.3 kcal/mol)

tautomer A: tautomer B; ΔH (A to B) (kcal/mol); ΔG (A to B) (kcal/mol)
- O=C(O)c1cc(=S)o[nH]1: O=C(O)c1cc(S)on1; -9.7; -10.7
- O=C(O)C1=NOC(=S)C1: O=C(O)c1cc(S)on1; -8.0; -8.7
- CC(=O)CC=N: CC(=O)C=CN; -9.7; -9.1
- CC(O)=CC=N: CC(=O)C=CN; -5.8; -7.1
- C=C(O)CC=N: CC(=O)C=CN; -19.7; -20.2
- C=C(O)C=CN: CC(=O)C=CN; -17.7; -18.5
- O=C1COC=N1: Oc1cocn1; 4.7; 4.8
- OC(=CCF)NCBr: O=C(CCF)NCBr; -20.2; -20.6
- OC(CCF)=NCBr: O=C(CCF)NCBr; -14.3; -14.5